Calculated reaction thermochemistry (isolated molecules, 298.15 K, ±2 kJ/mol)

reaction	reaction enthalpy (kJ/mol)	ΔG (kJ/mol)
OCn1nnnc1Cl + chlorine, ClCl -> OC(Cl)n1nnnc1Cl + hydrogen chloride, Cl	-116	-112
OCn1nnnc1Cl -> O=Cn1nnnc1Cl + hydrogen, [H][H]	76	41